# Calculated conformers (isolated molecules, atoms numbered as in the SMILES, hydrogens last, ±0.4 kJ/mol)

## C=C/C=C\C(=C)C(C)=O

conformer,shape,ΔE (kJ/mol)
1,C1-C2-C3-C4 175°; C3-C4-C5-C6 -43°; C4-C5-C7-C8 -178°,0.0
2,C1-C2-C3-C4 -176°; C3-C4-C5-C6 48°; C4-C5-C7-C8 2°,4.4
3,C1-C2-C3-C4 176°; C3-C4-C5-C6 139°; C4-C5-C7-C8 -35°,7.0
4,C1-C2-C3-C4 -39°; C3-C4-C5-C6 148°; C4-C5-C7-C8 -38°,18.2
5,C1-C2-C3-C4 48°; C3-C4-C5-C6 47°; C4-C5-C7-C8 -180°,19.4

## C=C/C=C/C(=C)C(C)C

conformer,shape,ΔE (kJ/mol)
1,C1-C2-C3-C4 -180°; C3-C4-C5-C6 177°; C4-C5-C7-C8 -75°,0.0
2,C1-C2-C3-C4 -180°; C3-C4-C5-C6 180°; C4-C5-C7-C8 -64°,7.7
3,C1-C2-C3-C4 -179°; C3-C4-C5-C6 35°; C4-C5-C7-C8 -171°,8.2
4,C1-C2-C3-C4 -180°; C3-C4-C5-C6 34°; C4-C5-C7-C8 -65°,8.8
5,C1-C2-C3-C4 180°; C3-C4-C5-C6 -30°; C4-C5-C7-C8 -162°,10.5

## C=C/C=C\C(=C)C=C

conformer,shape,ΔE (kJ/mol)
1,C1-C2-C3-C4 176°; C3-C4-C5-C6 -51°; C4-C5-C7-C8 -8°,0.0
2,C1-C2-C3-C4 -178°; C3-C4-C5-C6 -164°; C4-C5-C7-C8 -140°,8.1
3,C1-C2-C3-C4 -176°; C3-C4-C5-C6 47°; C4-C5-C7-C8 145°,11.7

## C=C/C=C/C(=C)CC

conformer,shape,ΔE (kJ/mol)
1,C1-C2-C3-C4 -180°; C3-C4-C5-C6 -180°; C4-C5-C7-C8 -179°,0.0
2,C1-C2-C3-C4 -180°; C3-C4-C5-C6 177°; C4-C5-C7-C8 -75°,0.8
3,C1-C2-C3-C4 180°; C3-C4-C5-C6 -34°; C4-C5-C7-C8 -65°,10.6
4,C1-C2-C3-C4 -180°; C3-C4-C5-C6 -34°; C4-C5-C7-C8 178°,11.4
5,C1-C2-C3-C4 -30°; C3-C4-C5-C6 180°; C4-C5-C7-C8 -180°,13.2